## Deprotonation enthalpies of COCC(O)(O)CCO (computed, gas phase, 298.15 K, from a machine-learned potential, ±0.5 kcal/mol)

ion formed: atom | deprotonation enthalpy (kcal/mol)
- COCC([O-])(O)CCO: O | 350.5